# Isomers (calculated, isolated molecules, 298.15 K)

## C7H12O2 (±0.8 kJ/mol)

isomer: ΔH relative to the lowest isomer listed (kJ/mol)
C=CCO/C=C/COC: 0.0
C=CCO/C=C\COC: 4.6

## C7H14O2 (±1.7 kJ/mol)

CC(=O)C[C@@H](O)C(C)C: 0.0
CC(C)CC(=O)CCO: 14.4
C=CCC[C@@H](O)CCO: 91.2
C=CCCC(OC)OC: 154.9
CCO[C@@H]1C[C@H]1OCC: 193.9
COOC1CCCCC1: 272.6

## C11H22S (±0.9 kJ/mol)

CS[C@@H]1CCC[C@H](C(C)(C)C)C1: 0.0
CS[C@@H]1CCC[C@@H](C(C)(C)C)C1: 3.1

## C10H12FNO (±1 kJ/mol)

CN(C)[C@@H]1O[C@H]1c1ccc(F)cc1: 0.0
CN(C)[C@@H]1O[C@@H]1c1ccc(F)cc1: 2.9

## C10H12O (±0.9 kJ/mol)

C#CC/C=C/C(=O)CCC=C: 0.0
C#CC/C=C\C(=O)CCC=C: 7.9

## C8H8O2 (±0.8 kJ/mol)

C=C(/C=C/C#CC)C(=O)O: 0.0
C=C(/C=C\C#CC)C(=O)O: 1.5

## C10H14F3N7OS (±1.3 kJ/mol)

N[C@@H]1C[C@@H]2CNS[C@@H]2C[C@]1(/N=N/c1nnc[nH]1)OC(F)(F)F: 0.0
N[C@@H]1C[C@@H]2CNS[C@@H]2C[C@@]1(/N=N/c1nnc[nH]1)OC(F)(F)F: 17.2

## C11H20OS (±1 kJ/mol)

C=C[C@@H](CCO)S/C=C/C(C)(C)C: 0.0
C=C[C@@H](CCO)S/C=C\C(C)(C)C: 15.6